Heats of reaction, calculated (isolated molecules, 298.15 K, ±0.8 kcal/mol):

reaction: type | ΔH (kcal/mol) | Gibbs energy of reaction (kcal/mol)
O=C(O)C(CCl)c1cccs1 + CO ⇌ COC(=O)C(CCl)c1cccs1 + O: esterification with methanol | -5.6 | -4.2
c1ccc(Cc2cc3ccccc3o2)cc1 + ClCl ⇌ ClC(c1ccccc1)c1cc2ccccc2o1 + Cl: chlorination of a saturated carbon | -26.8 | -26.1
O=[N+]([O-])c1cscc1Br + Cl ⇌ O=[N+]([O-])c1cscc1Cl + Br: exchange of bromine for chlorine | 1.5 | 1.5
COC(=O)c1cccc(C)c1 + O[N+](=O)[O-] ⇌ COC(=O)c1cc(C)cc([N+](=O)[O-])c1 + O: nitration of the aromatic ring with nitric acid | -30.0 | -28.7
NCc1ncno1 + ClCl ⇌ NC(Cl)c1ncno1 + Cl: chlorination of a saturated carbon | -30.3 | -29.4
Brc1cscc1-c1ccccc1 + ClCl ⇌ Clc1scc(-c2ccccc2)c1Br + Cl: chlorination of the aromatic ring | -24.7 | -24.2
BrN1CCN(Cc2ccccc2)CC1 + ClCl ⇌ Clc1ccccc1CN1CCN(Br)CC1 + Cl: chlorination of the aromatic ring | -28.9 | -28.0
CC(=O)c1c(N)cc(SCNN)c(S(C)(=O)=O)c1CF + CN ⇌ CN=C(C)c1c(N)cc(SCNN)c(S(C)(=O)=O)c1CF + O: imine formation with methylamine | -2.4 | -0.9
COc1ccc2nc(S(C)(=O)=O)[nH]c2c1 + ClCl ⇌ COc1cc(Cl)c2nc(S(C)(=O)=O)[nH]c2c1 + Cl: chlorination of the aromatic ring | -27.7 | -27.2
CC(=O)Nc1nc(S)c[nH]1 + O[N+](=O)[O-] ⇌ CC(=O)Nc1nc(S)c([N+](=O)[O-])[nH]1 + O: nitration of the aromatic ring with nitric acid | -30.3 | -28.2
C#CCNc1cccc(C(N)=O)c1 + O ⇌ C#CCNc1cccc(C(=O)O)c1 + N: hydrolysis of the C(=O)-N bond | 0.0 | 0.1